Conformers of CC(C)[C@@H]1CCCC[C@@](C)(/C=N\[C@@]23CCCC[C@@H]2COCN3)C1 (calculated, isolated molecules, atoms numbered as in the SMILES, hydrogens last, ±0.1 kcal/mol)

conformer	shape	relative energy (kcal/mol)
1	C1-C2-C4-C5 67°; C8-C9-C11-N12 -154°; C11-N12-C13-C14 83°; N12 on C13 axial; N22 on C13 equatorial; C19 on C18 axial; N12 on C13 equatorial; C14 on C13 axial; C17 on C18 equatorial	0.00
2	C1-C2-C4-C5 66°; C8-C9-C11-N12 -5°; C11-N12-C13-C14 82°; N12 on C13 equatorial; N22 on C13 axial; C19 on C18 equatorial; N12 on C13 axial; C14 on C13 equatorial; C17 on C18 axial	1.99
3	C1-C2-C4-C5 165°; C8-C9-C11-N12 87°; C11-N12-C13-C14 96°; N12 on C13 axial; N22 on C13 equatorial; C19 on C18 axial; N12 on C13 equatorial; C14 on C13 axial; C17 on C18 equatorial	2.19
4	C1-C2-C4-C5 -67°; C8-C9-C11-N12 -152°; C11-N12-C13-C14 -180°; N12 on C13 axial; N22 on C13 equatorial; C19 on C18 axial; N12 on C13 equatorial; C14 on C13 axial; C17 on C18 equatorial	3.55
5	C1-C2-C4-C5 -72°; C8-C9-C11-N12 153°; C11-N12-C13-C14 66°; N12 on C13 equatorial; N22 on C13 axial; C19 on C18 equatorial; N12 on C13 axial; C14 on C13 equatorial; C17 on C18 axial	4.36